# Interaction energies, calculated (isolated molecules, molecules kept rigid in the shapes that they have in contact, zero with the same shapes far apart, ±0.004 eV)

## COC1CC1 and bromomethane, CBr, C···Br

distance (Å)  energy (eV)
3.58          -0.073
3.78          -0.152
3.98          -0.169
4.18          -0.159
4.38          -0.138
4.68          -0.105
4.98          -0.077
5.48          -0.046
5.98          -0.028
6.98          -0.012
7.98          -0.006
9.98          -0.002

## CCCOC=O and 2-pyridone, O=c1cccc[nH]1, O···H

distance (Å)  energy (eV)
1.48          -0.171
1.68          -0.421
1.88          -0.474
2.08          -0.444
2.28          -0.385
2.58          -0.293
2.88          -0.218
3.38          -0.134
3.88          -0.086
4.88          -0.040
5.88          -0.021
7.88          -0.008

## CC(C)(C)C=N and bromomethane, CBr, N···Br

distance (Å)  energy (eV)
3.50          -0.123
3.70          -0.169
3.90          -0.180
4.10          -0.173
4.30          -0.157
4.60          -0.128
4.90          -0.101
5.40          -0.065
5.90          -0.043
6.90          -0.019
7.90          -0.010
9.90          -0.004

## acetic acid, CC(=O)O and dimethyl sulfone, CS(C)(=O)=O, H···O

distance (Å)  energy (eV)
1.35          -0.200
1.55          -0.521
1.75          -0.590
1.95          -0.554
2.15          -0.482
2.45          -0.369
2.75          -0.276
3.25          -0.171
3.75          -0.110
4.75          -0.052
5.75          -0.027
7.75          -0.011

## C[S@@](=O)/C=C/N and bromomethane, CBr, H···Br

distance (Å)  energy (eV)
2.57          -0.172
2.77          -0.262
2.97          -0.284
3.17          -0.271
3.37          -0.244
3.67          -0.196
3.97          -0.152
4.47          -0.100
4.97          -0.067
5.97          -0.033
6.97          -0.018
8.97          -0.008

## C#CCC=C and aniline, Nc1ccccc1, C···N

distance (Å)  energy (eV)
2.88          -0.117
3.08          -0.189
3.28          -0.205
3.48          -0.194
3.68          -0.173
3.98          -0.136
4.28          -0.104
4.78          -0.065
5.28          -0.041
6.28          -0.017
7.28          -0.009
9.28          -0.003